# Calculated dissociation curves of CS[C@@H](C)C=O and benzene (c1ccccc1), S···C (gas phase, molecules kept rigid in the shapes that they have in contact, zero with the same shapes far apart, machine-learned potential, ±0.004 eV)

distance (Å),energy (eV)
3.11,-0.112
3.31,-0.194
3.51,-0.213
3.71,-0.201
3.91,-0.177
4.21,-0.139
4.51,-0.105
5.01,-0.064
5.51,-0.040
6.51,-0.017
7.51,-0.009
9.51,-0.003